**Isomers, calculated (isolated molecules, 298.15 K, ±0.2 kcal/mol)**

C5H6ClNO3:

isomer	ΔH relative to the lowest isomer listed (kcal/mol)
O=C(/C=C\C[N+](=O)[O-])CCl	0.0
O=C(/C=C/C[N+](=O)[O-])CCl	0.5

C8H9NO2:

isomer	ΔH relative to the lowest isomer listed (kcal/mol)
N#C/C=C/C(=O)OCC1CC1	0.0
N#C/C=C\C(=O)OCC1CC1	2.3

C9H15NO:

isomer	ΔH relative to the lowest isomer listed (kcal/mol)
COC/C=C/C=N/C1CCC1	0.0
COC/C=C\C=N\C1CCC1	2.1
COC/C=C/C=N\C1CCC1	2.9
COC/C=C\C=N/C1CCC1	5.7

C8H12N4O2:

isomer	ΔH relative to the lowest isomer listed (kcal/mol)
CN[C@H](O)Cc1ccnc(/C=N/O)n1	0.0
CN[C@H](O)Cc1ccnc(/C=N\O)n1	0.7

C6H12N2O2:

isomer	ΔH relative to the lowest isomer listed (kcal/mol)
CC(=O)NC/N=C/CCO	0.0
CC(=O)NC/N=C\CCO	2.5

C6H8FNO2:

isomer	ΔH relative to the lowest isomer listed (kcal/mol)
O=[N+]([O-])/C=C/[C@H]1C[C@@H]1CF	0.0
O=[N+]([O-])/C=C/[C@H]1C[C@H]1CF	1.5
O=[N+]([O-])/C=C\[C@H]1C[C@@H]1CF	1.8
O=[N+]([O-])/C=C\[C@H]1C[C@H]1CF	3.1

C17H33N3O2S:

isomer	ΔH relative to the lowest isomer listed (kcal/mol)
CC(C)[C@]1(N(C)S(=O)(=O)C2CCC2)CN[C@H]2CCN(C)C[C@@H]2C1	0.0
CC(C)[C@]1(N(C)S(=O)(=O)C2CCC2)CN[C@@H]2CCN(C)C[C@H]2C1	6.3
CC(C)[C@]1(N(C)S(=O)(=O)C2CCC2)CN[C@H]2CCN(C)C[C@H]2C1	7.4
CC(C)[C@]1(N(C)S(=O)(=O)C2CCC2)CN[C@@H]2CCN(C)C[C@@H]2C1	8.4

C7H13NO:

isomer	ΔH relative to the lowest isomer listed (kcal/mol)
C=C(C)C/N=C(\C)OC	0.0
C=C(C)C/N=C(/C)OC	4.5